Geometry and vibrations of COc1cccc2ccnc(C(=O)O)c12, C11H9NO3 (calculated, gas phase, Å, at the energy minimum):

24
COc1cccc2ccnc(C(=O)O)c12 C11H9NO3
C 0.1802 -0.2396 0.3966
O -1.0799 1.1429 -1.0173
H -2.1556 2.4149 -2.1308
H 0.5962 -1.8419 3.8473
C 1.4165 -1.7002 1.8795
C -0.6742 0.0045 1.5059
C 0.8890 0.0733 -1.9069
C 2.1718 -1.3863 -0.4584
O -1.6983 2.1594 1.7157
H -1.4150 1.0935 -3.0629
C 1.2707 -1.1178 0.6008
C -1.2652 1.8085 -2.2529
C 1.9785 -0.7962 -1.6763
C 0.5132 -1.4047 2.8621
H -0.4125 2.4494 -2.4795
H -3.6593 1.0805 1.2788
O -2.9867 0.3895 1.2196
H 3.0036 -2.0546 -0.2870
C -1.8130 0.9899 1.4724
H 2.2385 -2.3755 2.0715
C 0.0006 0.3447 -0.8937
N -0.5283 -0.5543 2.6867
H 0.7646 0.5145 -2.8828
H 2.6642 -0.9942 -2.4881

Vibrational wavenumbers, cm⁻¹: 36, 72, 100, 139, 148, 189, 221, 236, 288, 316, 351, 367, 470, 477, 494, 535, 537, 590, 634, 646, 686, 702, 774, 782, 796, 825, 826, 852, 885, 976, 984, 990, 1035, 1085, 1105, 1154, 1166, 1183, 1204, 1219, 1229, 1257, 1307, 1336, 1365, 1406, 1429, 1459, 1478, 1498, 1506, 1515, 1540, 1613, 1636, 1671, 1823, 3029, 3101, 3165, 3185, 3187, 3202, 3204, 3227, 3760
Zero-point energy: 114.7 kcal/mol
Entropy at 298.15 K (vibrations below 60 cm^-1 counted as 60): 458.7 J/(mol K)
Rotational constants (GHz): 0.787, 0.701, 0.396